Calculated heats of reaction (isolated molecules, 298.15 K, from a machine-learned potential, ±0.8 kcal/mol)

| reaction | type | heat of reaction (kcal/mol) |
| --- | --- | --- |
| CC(C)(C)c1cccnc1C#N + methane, C -> ethane, CC + CC(C)c1cccnc1C#N | exchange of groups with methane | 2.1 |
| CC(C)(C)c1cccnc1C#N + methane, C -> hydrogen cyanide, C#N + Cc1ncccc1C(C)(C)C | exchange of groups with methane | 9.1 |
| CC(C)(C)c1cccnc1C#N + water, O -> CC(C)(C)c1cccnc1C(N)=O | addition of water to the C≡N bond | -17.5 |
| CC(C)(C)c1cccnc1C#N + chlorine, ClCl -> CC(C)(C)c1c(Cl)ccnc1C#N + hydrogen chloride, Cl | chlorination of the aromatic ring | -20.0 |
| CC(C)(C)c1cccnc1C#N + nitric acid, O[N+](=O)[O-] -> CC(C)(C)c1ccc([N+](=O)[O-])nc1C#N + water, O | nitration of the aromatic ring with nitric acid | -26.8 |
| CC(C)(C)c1cccnc1C#N + nitric acid, O[N+](=O)[O-] -> CC(C)(C)c1c([N+](=O)[O-])ccnc1C#N + water, O | nitration of the aromatic ring with nitric acid | -17.8 |
| CC(C)(C)c1cccnc1C#N + chlorine, ClCl -> CC(C)(C)c1ccc(Cl)nc1C#N + hydrogen chloride, Cl | chlorination of the aromatic ring | -29.7 |
| CC(C)(C)c1cccnc1C#N + chlorine, ClCl -> CC(C)(CCl)c1cccnc1C#N + hydrogen chloride, Cl | chlorination of a saturated carbon | -28.5 |